## Calculated heats of reaction (isolated molecules, 298.15 K, from a machine-learned potential, ±0.8 kcal/mol)

| reaction | ΔH (kcal/mol) |
| --- | --- |
| CC(C)NC(=O)c1cc2ccncc2c([N+](=O)[O-])c1NO + O → CC(C)NC(=O)c1cc2ccncc2cc1NO + O[N+](=O)[O-] | 22.3 |
| CC(C)NC1SC1Cl + Cl → CC(C)NC1CS1 + ClCl | 27.4 |
| CC(C)NCc1ccncc1C(N)=O → CC(C)NCc1ccncc1C#N + O | 18.3 |